Computed bond dissociation enthalpy by substituent (gas phase, 298.15 K, ±2 kJ/mol)

substituent	molecule	product	bond dissociation enthalpy (kJ/mol)
H	CC(=O)C(=O)CCCO	C[C]=O + O=[C]CCCO	310
methyl	CCC(=O)C(=O)CCCO	CC[C]=O + O=[C]CCCO	311
propynyl	CC#CCC(=O)C(=O)CCCO	CC#CC[C]=O + O=[C]CCCO	311
phenyl	O=C(CCCO)C(=O)Cc1ccccc1	O=[C]CCCO + O=[C]Cc1ccccc1	317
formyl	O=CCC(=O)C(=O)CCCO	O=[C]CC=O + O=[C]CCCO	317
2-furyl	O=C(CCCO)C(=O)Cc1ccco1	O=[C]CCCO + O=[C]Cc1ccco1	323
carbamoyl	NC(=O)CC(=O)C(=O)CCCO	NC(=O)C[C]=O + O=[C]CCCO	328

substituent	molecule	product	bond dissociation enthalpy (kJ/mol)
mercapto	Cc1cocc1S	Cc1[c]occ1S + [H]	495
cyclopropyl	Cc1cocc1C1CC1	Cc1[c]occ1C1CC1 + [H]	500
ethyl	CCc1cocc1C	CCc1co[c]c1C + [H]	500
methyl	Cc1cocc1C	Cc1[c]occ1C + [H]	500
hydroxy	Cc1cocc1O	Cc1[c]occ1O + [H]	500
aminomethyl	Cc1cocc1CN	Cc1[c]occ1CN + [H]	500
phenyl	Cc1cocc1-c1ccccc1	Cc1[c]occ1-c1ccccc1 + [H]	501
acetoxy	CC(=O)Oc1cocc1C	CC(=O)Oc1co[c]c1C + [H]	501
chloro	Cc1cocc1Cl	Cc1[c]occ1Cl + [H]	502
carbamoyl	Cc1cocc1C(N)=O	Cc1[c]occ1C(N)=O + [H]	504
methoxycarbonyl	COC(=O)c1cocc1C	COC(=O)c1co[c]c1C + [H]	504
nitro	Cc1cocc1[N+](=O)[O-]	Cc1[c]occ1[N+](=O)[O-] + [H]	506

substituent	molecule	product	bond dissociation enthalpy (kJ/mol)
H	NCCCN	[NH]CCCN + [H]	416
carbamoyl	NCCC(N)C(N)=O	[NH]C(CCN)C(N)=O + [H]	419
fluoromethyl	NCCC(N)CF	[NH]C(CF)CCN + [H]	420
hydroxymethyl	NCCC(N)CO	[NH]C(CO)CCN + [H]	421
acetyl	CC(=O)C(N)CCN	CC(=O)C([NH])CCN + [H]	422
4-cyanophenyl	N#Cc1ccc(C(N)CCN)cc1	N#Cc1ccc(C([NH])CCN)cc1 + [H]	422
methoxymethyl	COCC(N)CCN	COCC([NH])CCN + [H]	422
chloromethyl	NCCC(N)CCl	[NH]C(CCl)CCN + [H]	422
methoxy	COC(N)CCN	COC([NH])CCN + [H]	423
cyanomethyl	N#CCC(N)CCN	N#CCC([NH])CCN + [H]	429
phenoxy	NCCC(N)Oc1ccccc1	[NH]C(CCN)Oc1ccccc1 + [H]	429
acetoxy	CC(=O)OC(N)CCN	CC(=O)OC([NH])CCN + [H]	432